Binding of pairs of molecules (computed, gas phase, best geometry found, against the relaxed molecules far apart, ±0.4 kJ/mol)

pair,interaction energy (kJ/mol),closest contact
N[C@@](O)(Cl)C[SiH3] with c1cnc[nH]1,-41.3,H···N 1.76 Å
N (ammonia) with Oc1ccccn1 (2-hydroxypyridine),-41.8,N···H 1.79 Å